## Bond dissociation enthalpies (computed, gas phase, 298.15 K, from a machine-learned potential, ±0.4 kcal/mol)

### [C-]#[N+]CCc1ccccc1

bond: radicals formed | bond dissociation enthalpy (kcal/mol)
C-C: [C-]#[N+][CH2] + [CH2]c1ccccc1 (benzyl radical) | 72.9
C-H: [C-]#[N+]C[CH]c1ccccc1 + [H] (hydrogen atom) | 90.0
C-H: [C-]#[N+][CH]Cc1ccccc1 + [H] (hydrogen atom) | 94.0
C-C: [C-]#[N+]C[CH2] + [c]1ccccc1 (phenyl radical) | 104.3
C-H: [C-]#[N+]CCc1[c]cccc1 + [H] (hydrogen atom) | 112.5
C-H: [C-]#[N+]CCc1c[c]ccc1 + [H] (hydrogen atom) | 112.8
C-H: [C-]#[N+]CCc1cc[c]cc1 + [H] (hydrogen atom) | 113.1

### [C-]#[N+]CCl

C-Cl: [C-]#[N+][CH2] + [Cl] (chlorine atom) | 73.4
C-H: [C-]#[N+][CH]Cl + [H] (hydrogen atom) | 91.6

### [C-]#[N+]CF

C-H: [C-]#[N+][CH]F + [H] (hydrogen atom) | 95.2
C-F: [C-]#[N+][CH2] + [F] (fluorine atom) | 104.2

### [C-]#[N+]CNC(C)=O

C-H: [C-]#[N+][CH]NC(C)=O + [H] (hydrogen atom) | 88.2
C-N: [C-]#[N+][CH2] + CC([NH])=O | 88.5
C-C: [C-]#[N+]CN[C]=O + [CH3] (methyl radical) | 90.0
C-N: [C-]#[N+]C[NH] + C[C]=O (acetyl radical) | 95.8
C-H: [C-]#[N+]CNC([CH2])=O + [H] (hydrogen atom) | 98.6
N-H: [C-]#[N+]C[N]C(C)=O + [H] (hydrogen atom) | 109.1

### [C-]#[N+]COC

C-O: [C-]#[N+][CH2] + C[O] (methoxy radical) | 80.5
C-O: [C-]#[N+]C[O] + [CH3] (methyl radical) | 85.6
C-H: [C-]#[N+][CH]OC + [H] (hydrogen atom) | 90.9
C-H: [C-]#[N+]CO[CH2] + [H] (hydrogen atom) | 98.4

### [C-]#[N+]COC(C)=O

C-O: [C-]#[N+][CH2] + CC([O])=O | 80.4
C-H: [C-]#[N+][CH]OC(C)=O + [H] (hydrogen atom) | 93.1
C-C: [C-]#[N+]CO[C]=O + [CH3] (methyl radical) | 96.3
C-O: [C-]#[N+]C[O] + C[C]=O (acetyl radical) | 98.5
C-H: [C-]#[N+]COC([CH2])=O + [H] (hydrogen atom) | 98.6

### [C-]#[N+]CP(C)C

C-P: [C-]#[N+][CH2] + C[P]C | 68.6
C-P: [C-]#[N+]C[P]C + [CH3] (methyl radical) | 76.8
C-H: [C-]#[N+][CH]P(C)C + [H] (hydrogen atom) | 91.8
C-H: [C-]#[N+]CP([CH2])C + [H] (hydrogen atom) | 99.1

### [C-]#[N+]CS

C-S: [C-]#[N+][CH2] + [SH] (sulfanyl radical) | 65.9
S-H: [C-]#[N+]C[S] + [H] (hydrogen atom) | 87.8
C-H: [C-]#[N+][CH]S + [H] (hydrogen atom) | 88.6